## Computed enthalpies of homolysis (gas phase, 298.15 K, ±2 kJ/mol)

### COP(=O)(OC)OCN(C)C

bond	radicals formed	enthalpy of homolysis (kJ/mol)
C-O	methyl radical ([CH3]) + COP([O])(=O)OCN(C)C	346
O-P	methoxy radical (C[O]) + CO[P](=O)OCN(C)C	466
O-P	CO[P](=O)OC + CN(C)C[O]	475
C-O	COP([O])(=O)OC + [CH2]N(C)C	373
C-N	[CH2]OP(=O)(OC)OC + C[N]C	357
C-N	C[N]COP(=O)(OC)OC + methyl radical ([CH3])	341
C-H	[CH2]OP(=O)(OC)OCN(C)C + hydrogen atom ([H])	417
C-H	COP(=O)(OC)O[CH]N(C)C + hydrogen atom ([H])	405
C-H	[CH2]N(C)COP(=O)(OC)OC + hydrogen atom ([H])	389

### COP(=O)(OC)OCOC(C)=O

bond	radicals formed	enthalpy of homolysis (kJ/mol)
C-O	methyl radical ([CH3]) + COP([O])(=O)OCOC(C)=O	383
O-P	methoxy radical (C[O]) + CO[P](=O)OCOC(C)=O	476
O-P	CO[P](=O)OC + CC(=O)OC[O]	462
C-O	COP([O])(=O)OC + [CH2]OC(C)=O	392
C-O	[CH2]OP(=O)(OC)OC + CC([O])=O	382
C-O	COP(=O)(OC)OC[O] + acetyl radical (C[C]=O)	402
C-C	COP(=O)(OC)OCO[C]=O + methyl radical ([CH3])	400
C-H	[CH2]OP(=O)(OC)OCOC(C)=O + hydrogen atom ([H])	419
C-H	COP(=O)(OC)O[CH]OC(C)=O + hydrogen atom ([H])	425
C-H	[CH2]C(=O)OCOP(=O)(OC)OC + hydrogen atom ([H])	414

### COP(=O)(OC)OCOc1ccccc1

bond	radicals formed	enthalpy of homolysis (kJ/mol)
C-O	methyl radical ([CH3]) + COP([O])(=O)OCOc1ccccc1	385
O-P	methoxy radical (C[O]) + CO[P](=O)OCOc1ccccc1	474
O-P	CO[P](=O)OC + [O]COc1ccccc1	468
C-O	COP([O])(=O)OC + [CH2]Oc1ccccc1	394
C-O	[CH2]OP(=O)(OC)OC + phenoxy radical ([O]c1ccccc1)	299
C-O	COP(=O)(OC)OC[O] + phenyl radical ([c]1ccccc1)	419
C-H	[CH2]OP(=O)(OC)OCOc1ccccc1 + hydrogen atom ([H])	420
C-H	COP(=O)(OC)O[CH]Oc1ccccc1 + hydrogen atom ([H])	416
C-H	COP(=O)(OC)OCOc1[c]cccc1 + hydrogen atom ([H])	477
C-H	COP(=O)(OC)OCOc1c[c]ccc1 + hydrogen atom ([H])	472
C-H	COP(=O)(OC)OCOc1cc[c]cc1 + hydrogen atom ([H])	476

### COP(=O)(OC)OCS(C)(=O)=O

bond	radicals formed	enthalpy of homolysis (kJ/mol)
C-O	methyl radical ([CH3]) + COP([O])(=O)OCS(C)(=O)=O	392
O-P	methoxy radical (C[O]) + CO[P](=O)OCS(C)(=O)=O	481
O-P	CO[P](=O)OC + CS(=O)(=O)C[O]	479
C-O	COP([O])(=O)OC + [CH2]S(C)(=O)=O	385
C-S	[CH2]OP(=O)(OC)OC + C[S](=O)=O	291
C-S	COP(=O)(OC)OC[S](=O)=O + methyl radical ([CH3])	306
C-H	[CH2]OP(=O)(OC)OCS(C)(=O)=O + hydrogen atom ([H])	424
C-H	COP(=O)(OC)O[CH]S(C)(=O)=O + hydrogen atom ([H])	416
C-H	[CH2]S(=O)(=O)COP(=O)(OC)OC + hydrogen atom ([H])	437

### COP(=O)(OC)OC[N+](=O)[O-]

bond	radicals formed	enthalpy of homolysis (kJ/mol)
C-O	methyl radical ([CH3]) + COP([O])(=O)OC[N+](=O)[O-]	392
O-P	methoxy radical (C[O]) + CO[P](=O)OC[N+](=O)[O-]	476
O-P	CO[P](=O)OC + [O]C[N+](=O)[O-]	471
C-O	COP([O])(=O)OC + [CH2][N+](=O)[O-]	380
C-H	[CH2]OP(=O)(OC)OC[N+](=O)[O-] + hydrogen atom ([H])	423
C-H	COP(=O)(OC)O[CH][N+](=O)[O-] + hydrogen atom ([H])	408
C-N	[CH2]OP(=O)(OC)OC + O=[N+][O-]	252

### COP(=O)(OC)OCc1ccc(C#N)cc1

bond	radicals formed	enthalpy of homolysis (kJ/mol)
C-O	methyl radical ([CH3]) + COP([O])(=O)OCc1ccc(C#N)cc1	384
O-P	methoxy radical (C[O]) + CO[P](=O)OCc1ccc(C#N)cc1	476
O-P	CO[P](=O)OC + N#Cc1ccc(C[O])cc1	474
C-O	COP([O])(=O)OC + [CH2]c1ccc(C#N)cc1	329
C-C	[CH2]OP(=O)(OC)OC + N#Cc1cc[c]cc1	433
C-C	COP(=O)(OC)OCc1cc[c]cc1 + [C]#N	559
C-H	[CH2]OP(=O)(OC)OCc1ccc(C#N)cc1 + hydrogen atom ([H])	418
C-H	COP(=O)(OC)O[CH]c1ccc(C#N)cc1 + hydrogen atom ([H])	357
C-H	COP(=O)(OC)OCc1[c]cc(C#N)cc1 + hydrogen atom ([H])	477
C-H	COP(=O)(OC)OCc1c[c]c(C#N)cc1 + hydrogen atom ([H])	479

### COP(=O)(OC)OCc1ccc(C(F)(F)F)cc1

bond	radicals formed	enthalpy of homolysis (kJ/mol)
C-O	methyl radical ([CH3]) + COP([O])(=O)OCc1ccc(C(F)(F)F)cc1	383
O-P	methoxy radical (C[O]) + CO[P](=O)OCc1ccc(C(F)(F)F)cc1	473
O-P	CO[P](=O)OC + [O]Cc1ccc(C(F)(F)F)cc1	474
C-O	COP([O])(=O)OC + [CH2]c1ccc(C(F)(F)F)cc1	332
C-C	[CH2]OP(=O)(OC)OC + FC(F)(F)c1cc[c]cc1	433
C-C	COP(=O)(OC)OCc1cc[c]cc1 + F[C](F)F	462
C-F	COP(=O)(OC)OCc1ccc([C](F)F)cc1 + fluorine atom ([F])	502
C-H	[CH2]OP(=O)(OC)OCc1ccc(C(F)(F)F)cc1 + hydrogen atom ([H])	420
C-H	COP(=O)(OC)O[CH]c1ccc(C(F)(F)F)cc1 + hydrogen atom ([H])	365
C-H	COP(=O)(OC)OCc1[c]cc(C(F)(F)F)cc1 + hydrogen atom ([H])	475
C-H	COP(=O)(OC)OCc1c[c]c(C(F)(F)F)cc1 + hydrogen atom ([H])	478

### COP(=O)(OC)OCc1ccc(Cl)cc1

bond	radicals formed	enthalpy of homolysis (kJ/mol)
C-O	methyl radical ([CH3]) + COP([O])(=O)OCc1ccc(Cl)cc1	383
O-P	methoxy radical (C[O]) + CO[P](=O)OCc1ccc(Cl)cc1	473
O-P	CO[P](=O)OC + [O]Cc1ccc(Cl)cc1	475
C-O	COP([O])(=O)OC + [CH2]c1ccc(Cl)cc1	333
C-C	[CH2]OP(=O)(OC)OC + Clc1cc[c]cc1	435
C-Cl	COP(=O)(OC)OCc1cc[c]cc1 + chlorine atom ([Cl])	406
C-H	[CH2]OP(=O)(OC)OCc1ccc(Cl)cc1 + hydrogen atom ([H])	418
C-H	COP(=O)(OC)O[CH]c1ccc(Cl)cc1 + hydrogen atom ([H])	366
C-H	COP(=O)(OC)OCc1[c]cc(Cl)cc1 + hydrogen atom ([H])	474
C-H	COP(=O)(OC)OCc1c[c]c(Cl)cc1 + hydrogen atom ([H])	479